Enthalpies of isomers (calculated, isolated molecules, 298.15 K, ±0.3 kcal/mol)

**C9H10N6O2S**

isomer	enthalpy above the lowest of these (kcal/mol)
CCc1nc(O[C@H]2c3n[nH]nc3[C@H]2/C=N/O)ns1	0.0
CCc1nc(O[C@H]2c3n[nH]nc3[C@@H]2/C=N/O)ns1	0.5
CCc1nc(O[C@H]2c3n[nH]nc3[C@H]2/C=N\O)ns1	0.7
CCc1nc(O[C@H]2c3n[nH]nc3[C@@H]2/C=N\O)ns1	1.0

**C10H18**

isomer	enthalpy above the lowest of these (kcal/mol)
C=C(C)/C=C/CC(C)(C)C	0.0
C=C(C)/C=C\CC(C)(C)C	4.5

**C9H13BrClNS**

isomer	enthalpy above the lowest of these (kcal/mol)
CC(C)(CCl)[C@H]1C[C@H](C#N)[C@@H](Br)S1	0.0
CC(C)(CCl)[C@H]1C[C@@H](C#N)[C@@H](Br)S1	0.4
CC(C)(CCl)[C@H]1C[C@@H](C#N)[C@H](Br)S1	1.6
CC(C)(CCl)[C@H]1C[C@H](C#N)[C@H](Br)S1	1.8

**C17H26BNO3**

isomer	enthalpy above the lowest of these (kcal/mol)
OB(O)[C@H](Oc1ccccc1)[C@H]1CCCC[C@@H]2NCC[C@H]2C1	0.0
OB(O)[C@H](Oc1ccccc1)[C@H]1CCCC[C@H]2NCC[C@@H]2C1	2.5
OB(O)[C@H](Oc1ccccc1)[C@H]1CCCC[C@@H]2NCC[C@@H]2C1	2.8
OB(O)[C@H](Oc1ccccc1)[C@H]1CCCC[C@H]2NCC[C@H]2C1	5.7